# Bonds broken and formed, computed (gas phase, 298.15 K, bond dissociation enthalpies in kJ/mol, from a machine-learned potential, ±2 kJ/mol)

NC(O)C[SiH3] + ammonia, N -> NC(N)C[SiH3] + water, O: ΔH -0.8 kJ/mol
  broken: C-O in NC(O)C[SiH3] 391.8, N-H in ammonia, N 448.6
  formed: C-N in NC(N)C[SiH3] 344.8, O-H in water, O 496.4

NC(O)Cc1ccc(F)cc1 + hydrogen sulfide, S -> NC(S)Cc1ccc(F)cc1 + water, O: ΔH -7.7 kJ/mol
  broken: C-O in NC(O)Cc1ccc(F)cc1 396.3, S-H in hydrogen sulfide, S 380.5
  formed: C-S in NC(S)Cc1ccc(F)cc1 288.1, O-H in water, O 496.4

NC(O)Cc1ccccc1 + ammonia, N -> aminomethylbenzene, NCc1ccccc1 + NCO: ΔH 65.4 kJ/mol
  broken: C-C in NC(O)Cc1ccccc1 318.3, N-H in ammonia, N 448.6
  formed: C-N in aminomethylbenzene, NCc1ccccc1 305.6, C-H in NCO 395.9